## Conformers, computed (isolated molecules, atoms numbered as in the SMILES, hydrogens last, ±0.4 kJ/mol)

### CP(C)[C@@H]1CC[C@@H]1c1ccc(N)cc1

conformer: shape | energy above the lowest (kJ/mol)
1: C1-P2-C4-C5 -179°; C6-C7-C8-C9 154°; C10-C11-N12-H29 -27° | 0.0
2: C1-P2-C4-C5 37°; C6-C7-C8-C9 175°; C10-C11-N12-H29 156° | 7.2
3: C1-P2-C4-C5 41°; C6-C7-C8-C9 19°; C10-C11-N12-H29 -27° | 8.4
4: C1-P2-C4-C5 -78°; C6-C7-C8-C9 -32°; C10-C11-N12-H29 -156° | 9.2
5: C1-P2-C4-C5 -79°; C6-C7-C8-C9 146°; C10-C11-N12-H29 -156° | 9.6

### CP(C)[C@@H]1CC[C@H]1c1ccc(N)cc1

1: C1-P2-C4-C5 -178°; C6-C7-C8-C9 51°; C10-C11-N12-H29 -27° | 0.0
2: C1-P2-C4-C5 171°; C6-C7-C8-C9 -127°; C10-C11-N12-H29 -27° | 2.6
3: C1-P2-C4-C5 70°; C6-C7-C8-C9 -125°; C10-C11-N12-H29 27° | 2.6
4: C1-P2-C4-C5 46°; C6-C7-C8-C9 148°; C10-C11-N12-H29 -28° | 5.3
5: C1-P2-C4-C5 -55°; C6-C7-C8-C9 52°; C10-C11-N12-H29 28° | 5.6